## Conformers (calculated, isolated molecules, atoms numbered as in the SMILES, hydrogens last, ±0.4 kJ/mol)

### CC(=O)NCC(=C=O)C(N)=O

conformer	shape	ΔE (kJ/mol)
1	C1-C2-N4-C5 178°; C2-N4-C5-C6 -97°; N4-C5-C6-C7 -101°; C5-C6-C9-N10 0°; C6-C9-N10-H18 -176°; hydrogen bond N10-H···O3 1.92 Å	0.0
2	C1-C2-N4-C5 171°; C2-N4-C5-C6 -70°; N4-C5-C6-C7 93°; C5-C6-C9-N10 -177°; C6-C9-N10-H18 24°	1.7
3	C1-C2-N4-C5 -173°; C2-N4-C5-C6 71°; N4-C5-C6-C7 -94°; C5-C6-C9-N10 176°; C6-C9-N10-H18 -24°	1.8
4	C1-C2-N4-C5 170°; C2-N4-C5-C6 -69°; N4-C5-C6-C7 95°; C5-C6-C9-N10 -176°; C6-C9-N10-H18 173°	2.5

19
CC(=O)NCC(=C=O)C(N)=O conformer 1, 0.0 kJ/mol
C 2.0163 0.1833 2.1494
C 0.8645 0.6167 1.2831
O -0.1989 0.9913 1.7621
N 1.0692 0.5480 -0.0541
C 0.0373 0.8854 -1.0213
C -0.7354 -0.2923 -1.5566
C -0.4370 -0.7785 -2.7561
O -0.1497 -1.1702 -3.8021
C -1.8628 -0.9924 -0.8961
N -2.2245 -0.5143 0.3164
O -2.4319 -1.9207 -1.4526
H 2.9689 0.1974 1.6251
H 1.8202 -0.8290 2.4996
H 2.0623 0.8362 3.0155
H 1.9289 0.1499 -0.3865
H -0.6434 1.5734 -0.5241
H 0.5047 1.4254 -1.8425
H -2.9455 -1.0282 0.7895
H -1.6432 0.1186 0.8513

19
CC(=O)NCC(=C=O)C(N)=O conformer 2, 1.7 kJ/mol
C -2.0659 -0.7238 2.1001
C -0.6473 -0.4207 1.6977
O 0.0072 0.4650 2.2258
N -0.1174 -1.2001 0.7158
C 1.1668 -0.8251 0.1648
C 1.0895 0.4253 -0.6761
C 1.3244 1.6161 -0.1471
O 1.5478 2.6731 0.2620
C 0.4935 0.3007 -2.0167
N 0.4807 1.4131 -2.8119
O -0.0034 -0.7558 -2.3701
H -2.4832 -1.5754 1.5685
H -2.6743 0.1575 1.9095
H -2.0875 -0.9187 3.1694
H -0.7399 -1.7120 0.1144
H 1.5105 -1.6371 -0.4693
H 1.8648 -0.6859 0.9846
H 1.1530 2.1434 -2.6629
H 0.1809 1.2606 -3.7585

19
CC(=O)NCC(=C=O)C(N)=O conformer 3, 1.8 kJ/mol
C -2.0043 1.2732 1.9007
C -0.8832 1.3681 0.9005
O 0.1589 1.9586 1.1387
N -1.1035 0.7857 -0.3097
C -0.0008 0.7096 -1.2427
C 1.0508 -0.2827 -0.8111
C 2.0999 0.1067 -0.1038
O 3.0453 0.4063 0.4883
C 0.7323 -1.7117 -0.9653
N 1.7081 -2.6165 -0.6521
O -0.3826 -2.0556 -1.3224
H -2.7903 0.5891 1.5894
H -2.4314 2.2648 2.0358
H -1.5937 0.9530 2.8544
H -1.8141 0.0787 -0.3870
H -0.3951 0.3892 -2.2026
H 0.4331 1.6998 -1.3432
H 2.6735 -2.3443 -0.6887
H 1.4970 -3.5720 -0.8791

19
CC(=O)NCC(=C=O)C(N)=O conformer 4, 2.5 kJ/mol
C -0.2726 -1.9823 -2.2458
C -0.6896 -0.6943 -1.5857
O -0.6570 0.3881 -2.1492
N -1.1235 -0.8076 -0.2977
C -1.3177 0.4061 0.4654
C -0.0157 1.0977 0.7919
C 0.4486 2.0671 0.0193
O 0.8751 2.9365 -0.6107
C 0.8358 0.4807 1.8222
N 1.9803 1.1389 2.1773
O 0.5341 -0.6010 2.2993
H 0.6175 -2.3776 -1.7566
H -1.0607 -2.7291 -2.1677
H -0.0509 -1.7878 -3.2892
H -0.8611 -1.6269 0.2245
H -1.9656 1.0691 -0.0998
H -1.8033 0.1400 1.4001
H 2.4746 0.7518 2.9614
H 2.0515 2.1307 2.0410

### COc1onnc1C(F)(F)F

conformer	shape	ΔE (kJ/mol)
1	C1-O2-C3-O4 0°; N6-C7-C8-F9 -1°	0.0
2	C1-O2-C3-O4 180°; N6-C7-C8-F9 -120°	5.8

14
COc1onnc1C(F)(F)F conformer 1, 0.0 kJ/mol
C 1.2517 2.0841 -0.3636
O 0.9929 0.7198 0.0145
C -0.2338 0.2941 -0.1638
O -1.1609 1.0690 -0.6648
N -2.4056 0.1874 -0.6953
N -2.0612 -0.9099 -0.2388
C -0.7483 -0.9474 0.1171
C -0.0756 -2.1391 0.6931
F -0.9283 -3.1478 0.8226
F 0.4429 -1.8776 1.8997
F 0.9408 -2.5528 -0.0743
H 0.6278 2.7565 0.2186
H 1.0587 2.2201 -1.4240
H 2.2988 2.2436 -0.1409

14
COc1onnc1C(F)(F)F conformer 2, 5.8 kJ/mol
C -0.6880 -1.0763 1.5255
O 0.7172 -0.8360 1.3518
C 1.0933 -0.1160 0.3240
O 2.3991 0.0617 0.2442
N 2.6238 0.8727 -0.9381
N 1.5107 1.1080 -1.4499
C 0.4958 0.5305 -0.7310
C -0.9193 0.6863 -1.1655
F -1.6725 1.2925 -0.2328
F -1.5079 -0.4961 -1.4105
F -0.9923 1.4081 -2.2716
H -1.0841 -1.6212 0.6735
H -1.2162 -0.1367 1.6581
H -0.7596 -1.6778 2.4224

### O=C(Cl)C(=O)c1ccc([N+](=O)[O-])cc1

conformer	shape	ΔE (kJ/mol)
1	O1-C2-C4-O5 -132°; C2-C4-C6-C7 -174°; C8-C9-N10-O11 0°	0.0
2	O1-C2-C4-O5 179°; C2-C4-C6-C7 -179°; C8-C9-N10-O11 1°	3.8

18
O=C(Cl)C(=O)c1ccc([N+](=O)[O-])cc1 conformer 1, 0.0 kJ/mol
O -2.1658 -2.5293 1.4023
C -2.3805 -1.4492 1.8466
Cl -3.9304 -0.9802 2.5133
C -1.3211 -0.3416 1.9682
O -1.2263 0.2447 3.0177
C -0.4363 -0.0871 0.8021
C 0.5972 0.8381 0.9770
C 1.4386 1.1499 -0.0767
C 1.2207 0.5269 -1.2978
N 2.1088 0.8568 -2.4254
O 2.9919 1.6754 -2.2233
O 1.9035 0.2907 -3.4875
C 0.2036 -0.3895 -1.5022
C -0.6316 -0.6994 -0.4366
H 0.7237 1.3032 1.9434
H 2.2456 1.8570 0.0268
H 0.0795 -0.8453 -2.4712
H -1.4211 -1.4211 -0.5768

18
O=C(Cl)C(=O)c1ccc([N+](=O)[O-])cc1 conformer 2, 3.8 kJ/mol
O 3.1698 -1.5980 0.2647
C 2.8615 -1.2461 1.3563
Cl 3.8943 -1.5176 2.7426
C 1.5448 -0.5171 1.7371
O 1.3653 -0.2461 2.8978
C 0.5448 -0.1718 0.6838
C -0.5967 0.5030 1.1359
C -1.5936 0.8737 0.2515
C -1.4314 0.5584 -1.0898
N -2.4872 0.9472 -2.0397
O -3.4515 1.5476 -1.5919
O -2.3297 0.6436 -3.2117
C -0.3175 -0.1066 -1.5695
C 0.6799 -0.4739 -0.6741
H -0.6854 0.7295 2.1876
H -2.4796 1.3939 0.5778
H -0.2385 -0.3284 -2.6216
H 1.5508 -0.9913 -1.0367

### CCNC(=O)[C@H](CCN)C(C)(C)C

conformer	shape	ΔE (kJ/mol)
1	C1-C2-N3-C4 -77°; C2-N3-C4-O5 -8°; N3-C4-C6-C7 -135°; C4-C6-C7-C8 79°; C6-C7-C8-N9 -56°	0.0
2	C1-C2-N3-C4 79°; C2-N3-C4-O5 8°; N3-C4-C6-C7 -124°; C4-C6-C7-C8 57°; C6-C7-C8-N9 57°	2.6
3	C1-C2-N3-C4 80°; C2-N3-C4-O5 4°; N3-C4-C6-C7 -123°; C4-C6-C7-C8 64°; C6-C7-C8-N9 178°	4.3
4	C1-C2-N3-C4 -82°; C2-N3-C4-O5 -1°; N3-C4-C6-C7 57°; C4-C6-C7-C8 51°; C6-C7-C8-N9 55°	9.6
5	C1-C2-N3-C4 79°; C2-N3-C4-O5 7°; N3-C4-C6-C7 -121°; C4-C6-C7-C8 81°; C6-C7-C8-N9 -70°	9.8

### CC(=O)[C@H]1CCNC[C@H]1C=O

conformer	shape	ΔE (kJ/mol)
1	C1-C2-C4-C5 10°; C8-C9-C10-O11 135°; C2 on C4 equatorial; C10 on C9 axial	0.0
2	C1-C2-C4-C5 57°; C8-C9-C10-O11 64°; C2 on C4 equatorial; C10 on C9 axial	4.0
3	C1-C2-C4-C5 28°; C8-C9-C10-O11 113°; C2 on C4 equatorial; C10 on C9 axial	5.2
4	C1-C2-C4-C5 180°; C8-C9-C10-O11 -147°; C2 on C4 equatorial; C10 on C9 axial	9.4
5	C1-C2-C4-C5 99°; C8-C9-C10-O11 127°; hydrogen bond N7-H···O3 2.26 Å	25.0

### CS[C@H]1CCC[C@H](Br)N1C[C@]1(Br)Cc2c(C(F)(F)F)cc(C)cc21

conformer	shape	ΔE (kJ/mol)
1	C1-S2-C3-C4 -66°; C7-N9-C10-C11 56°; N9-C10-C11-Br12 49°; C14-C15-C16-F17 -77°; S2 on C3 equatorial; Br8 on C7 axial; C10 on N9 equatorial	0.0
2	C1-S2-C3-C4 85°; C7-N9-C10-C11 93°; N9-C10-C11-Br12 174°; C14-C15-C16-F17 171°; S2 on C3 equatorial; Br8 on C7 axial; C10 on N9 equatorial	4.1
3	C1-S2-C3-C4 86°; C7-N9-C10-C11 59°; N9-C10-C11-Br12 48°; C14-C15-C16-F17 -25°; S2 on C3 equatorial; Br8 on C7 axial; C10 on N9 equatorial	11.5
4	C1-S2-C3-C4 -65°; C7-N9-C10-C11 56°; N9-C10-C11-Br12 48°; C14-C15-C16-F17 -52°	19.0
5	C1-S2-C3-C4 84°; C7-N9-C10-C11 -71°; N9-C10-C11-Br12 89°; C14-C15-C16-F17 179°; S2 on C3 equatorial; Br8 on C7 axial; C10 on N9 equatorial	30.6